Bonds broken and formed (calculated, gas phase, 298.15 K, bond dissociation enthalpies in kcal/mol, machine-learned potential, ±0.5 kcal/mol)

CN(C)C1CCNCC1 + bromine (BrBr) → hydrogen bromide (Br) + CN(C)C1CCN(Br)CC1; broken H-N in CN(C)C1CCNCC1 95.2, Br-Br in bromine (BrBr) 46.0; formed H-Br in hydrogen bromide (Br) 87.2, N-Br in CN(C)C1CCN(Br)CC1 49.1; ΔH 141.2 - 136.3 = 4.9 kcal/mol

CN(C)N1CCC(C#N)CC1 + ammonia (N) → N#CC1CCN(N)CC1 + dimethylamine (CNC); broken N-N in CN(C)N1CCC(C#N)CC1 58.4, N-H in ammonia (N) 107.2; formed N-N in N#CC1CCN(N)CC1 64.5, N-H in dimethylamine (CNC) 93.8; ΔH 165.6 - 158.3 = 7.3 kcal/mol